Enthalpies of isomers, calculated (isolated molecules, 298.15 K, ±0.013 eV)

C4H7N3

| isomer | relative enthalpy (eV) |
| --- | --- |
| N#CCCC(=N)N | 0.000 |
| NCc1c[nH]cn1 | 0.037 |
| NCc1cc[nH]n1 | 0.541 |
| NCn1cccn1 | 0.553 |
| CCc1cn[nH]n1 | 0.669 |
| CCn1ccnn1 | 0.958 |
| N#CC[N@@]1C[C@@H]1N | 1.563 |
| [N-]=[N+]=C/C=C/CN | 2.190 |

C12H14N2O2S

| isomer | relative enthalpy (eV) |
| --- | --- |
| CC(=O)N1CC[C@@H](/N=C/Oc2ccccc2)S1 | 0.000 |
| CC(=O)N1CC[C@@H](/N=C\Oc2ccccc2)S1 | 0.074 |